# Heats of reaction, calculated (isolated molecules, 298.15 K, ±0.6 kcal/mol)

| reaction | type | reaction enthalpy (kcal/mol) |
| --- | --- | --- |
| C=CC(=O)OCCF + O ⇌ CC(O)C(=O)OCCF | addition of water to the C=C bond | -11.6 |
| C=CC(=O)OCCF + C=CC=C ⇌ O=C(OCCF)C1CC=CCC1 | Diels-Alder reaction with 1,3-butadiene | -39.1 |
| C=CC(=O)OCCF + Cl ⇌ CC(Cl)C(=O)OCCF | addition of hydrogen chloride to the C=C bond | -12.6 |
| C=CC(=O)OCCF + ClCl ⇌ C=CC(=O)OCC(F)Cl + Cl | chlorination of a saturated carbon | -30.4 |
| C=CC(=O)OCCF + ClCl ⇌ C=CC(=O)OC(Cl)CF + Cl | chlorination of a saturated carbon | -29.3 |
| C=CC(=O)OCCF + Cl ⇌ O=C(CCCl)OCCF | addition of hydrogen chloride to the C=C bond | -13.8 |
| C=CC(=O)OCCF + C ⇌ C=CC(=O)OCC + CF | exchange of groups with methane | 4.1 |
| C=CC(=O)OCCF + C ⇌ C=CC + O=COCCF | exchange of groups with methane | 9.5 |
| C=CC(=O)OCCO ⇌ C=CC(=O)OCC=O + [H][H] | loss of hydrogen from the alcohol | 20.4 |
| C=CC(=O)OCCO + Cl ⇌ O=C(CCCl)OCCO | addition of hydrogen chloride to the C=C bond | -13.7 |
| C=CC(=O)OCCO + O ⇌ C=CC(=O)O + OCCO | hydrolysis of the C(=O)-O bond | 4.0 |
| C=CC(=O)OCCO + Br ⇌ CC(Br)C(=O)OCCO | addition of hydrogen bromide to the C=C bond | -15.0 |
| C=CC(=O)OCCO + O ⇌ CC(O)C(=O)OCCO | addition of water to the C=C bond | -11.5 |
| C=CC(=O)OCCO + C ⇌ C=C + CC(=O)OCCO | exchange of groups with methane | 4.8 |
| C=CC(=O)OCCO + ClCl ⇌ C=CC(=O)OCC(O)Cl + Cl | chlorination of a saturated carbon | -33.7 |
| C=CC(=O)OCCO + Cl ⇌ CC(Cl)C(=O)OCCO | addition of hydrogen chloride to the C=C bond | -13.1 |
| C=CC(=O)OCCl + O ⇌ O=C(CCO)OCCl | addition of water to the C=C bond | -10.4 |
| C=CC(=O)OCCl + O ⇌ C=CC(=O)O + OCCl | hydrolysis of the C(=O)-O bond | 0.7 |
| C=CC(=O)OCCl + Cl ⇌ CC(Cl)C(=O)OCCl | addition of hydrogen chloride to the C=C bond | -12.5 |
| C=CC(=O)OCCl + [H][H] ⇌ CCC(=O)OCCl | hydrogenation of the C=C bond | -30.1 |
| C=CC(=O)OCCl + C ⇌ C=CC + O=COCCl | exchange of groups with methane | 11.2 |
| C=CC(=O)OCCl + O ⇌ C=CC(=O)OCO + Cl | exchange of chlorine for hydroxyl | -2.7 |
| C=CC(=O)OCCl + Br ⇌ CC(Br)C(=O)OCCl | addition of hydrogen bromide to the C=C bond | -15.1 |
| C=CC(=O)OCCl + Cl ⇌ O=C(CCCl)OCCl | addition of hydrogen chloride to the C=C bond | -13.9 |
| C=CC(=O)OCF + Br ⇌ O=C(CCBr)OCF | addition of hydrogen bromide to the C=C bond | -16.0 |
| C=CC(=O)OCF + C=CC=C ⇌ O=C(OCF)C1CC=CCC1 | Diels-Alder reaction with 1,3-butadiene | -39.4 |
| C=CC(=O)OCF + Cl ⇌ CC(Cl)C(=O)OCF | addition of hydrogen chloride to the C=C bond | -12.5 |
| C=CC(=O)OCF + ClCl ⇌ C=CC(=O)OC(F)Cl + Cl | chlorination of a saturated carbon | -28.5 |
| C=CC(=O)OCF + C ⇌ C=C + CC(=O)OCF | exchange of groups with methane | 4.4 |
| C=CC(=O)OCF + O ⇌ C=CC(=O)O + OCF | hydrolysis of the C(=O)-O bond | -0.2 |
| C=CC(=O)OCF + O ⇌ CC(O)C(=O)OCF | addition of water to the C=C bond | -11.5 |
| C=CC(=O)OCF + Br ⇌ CC(Br)C(=O)OCF | addition of hydrogen bromide to the C=C bond | -15.1 |
| C=CC(=O)OCO + O ⇌ C=CC(=O)O + OCO | hydrolysis of the C(=O)-O bond | 3.6 |
| C=CC(=O)OCO + C=CC=C ⇌ O=C(OCO)C1CC=CCC1 | Diels-Alder reaction with 1,3-butadiene | -39.2 |
| C=CC(=O)OCO + O ⇌ O=C(CCO)OCO | addition of water to the C=C bond | -8.2 |
| C=CC(=O)OCO + Cl ⇌ CC(Cl)C(=O)OCO | addition of hydrogen chloride to the C=C bond | -12.6 |
| C=CC(=O)OCO + Br ⇌ O=C(CCBr)OCO | addition of hydrogen bromide to the C=C bond | -15.9 |
| C=CC(=O)OCO + C ⇌ C=CC + O=COCO | exchange of groups with methane | 9.7 |
| C=CC(=O)OCO + Cl ⇌ O=C(CCCl)OCO | addition of hydrogen chloride to the C=C bond | -13.8 |
| C=CC(=O)OCO ⇌ C=CC(=O)OC=O + [H][H] | loss of hydrogen from the alcohol | 15.0 |
| C=CC(=O)OCOC + C ⇌ C=C + COCOC(C)=O | exchange of groups with methane | 4.7 |
| C=CC(=O)OCOC + Br ⇌ COCOC(=O)CCBr | addition of hydrogen bromide to the C=C bond | -16.1 |
| C=CC(=O)OCOC + C=CC=C ⇌ COCOC(=O)C1CC=CCC1 | Diels-Alder reaction with 1,3-butadiene | -39.2 |
| C=CC(=O)OCOC + C ⇌ C=CC + COCOC=O | exchange of groups with methane | 9.4 |
| C=CC(=O)OCOC + O ⇌ COCOC(=O)CCO | addition of water to the C=C bond | -10.9 |
| C=CC(=O)OCOC + Cl ⇌ COCOC(=O)CCCl | addition of hydrogen chloride to the C=C bond | -14.4 |
| C=CC(=O)OCOC + ClCl ⇌ C=CC(=O)OCOCCl + Cl | chlorination of a saturated carbon | -31.4 |
| C=CC(=O)OCOC + O ⇌ COCOC(=O)C(C)O | addition of water to the C=C bond | -12.4 |
| C=CC(=O)OCOC(C)=O + O ⇌ C=CC(=O)OCO + CC(=O)O | hydrolysis of the C(=O)-O bond | -2.0 |
| C=CC(=O)OCOC(C)=O + ClCl ⇌ C=CC(=O)OC(Cl)OC(C)=O + Cl | chlorination of a saturated carbon | -28.0 |
| C=CC(=O)OCOC(C)=O + C ⇌ C=CC(=O)OCOC=O + CC | exchange of groups with methane | 10.3 |
| C=CC(=O)OCOC(C)=O + Br ⇌ CC(=O)OCOC(=O)C(C)Br | addition of hydrogen bromide to the C=C bond | -14.7 |
| C=CC(=O)OCOC(C)=O + O ⇌ CC(=O)OCOC(=O)CCO | addition of water to the C=C bond | -10.7 |
| C=CC(=O)OCOC(C)=O + BrBr ⇌ CC(=O)OCOC(=O)C(Br)CBr | addition of bromine to the C=C bond | -25.4 |
| C=CC(=O)OCOC(C)=O + C ⇌ C=CC + CC(=O)OCOC=O | exchange of groups with methane | 9.4 |
| C=CC(=O)OCOC(C)=O + O ⇌ C=CC(=O)O + CC(=O)OCO | hydrolysis of the C(=O)-O bond | -1.8 |
| C=CC(=O)OCOc1ccccc1 + BrBr ⇌ O=C(OCOc1ccccc1)C(Br)CBr | addition of bromine to the C=C bond | -24.9 |
| C=CC(=O)OCOc1ccccc1 + ClCl ⇌ C=CC(=O)OC(Cl)Oc1ccccc1 + Cl | chlorination of a saturated carbon | -28.8 |
| C=CC(=O)OCOc1ccccc1 + O[N+](=O)[O-] ⇌ C=CC(=O)OCOc1cccc([N+](=O)[O-])c1 + O | nitration of the aromatic ring with nitric acid | -30.6 |
| C=CC(=O)OCOc1ccccc1 + [H][H] ⇌ CCC(=O)OCOc1ccccc1 | hydrogenation of the C=C bond | -30.9 |
| C=CC(=O)OCOc1ccccc1 + Cl ⇌ CC(Cl)C(=O)OCOc1ccccc1 | addition of hydrogen chloride to the C=C bond | -12.9 |
| C=CC(=O)OCOc1ccccc1 + C ⇌ C=C + CC(=O)OCOc1ccccc1 | exchange of groups with methane | 4.4 |
| C=CC(=O)OCOc1ccccc1 + O ⇌ CC(O)C(=O)OCOc1ccccc1 | addition of water to the C=C bond | -12.2 |
| C=CC(=O)OCOc1ccccc1 + C ⇌ C=CC + O=COCOc1ccccc1 | exchange of groups with methane | 9.6 |
| C=CC(=O)OCS(C)(=O)=O + Br ⇌ CS(=O)(=O)COC(=O)CCBr | addition of hydrogen bromide to the C=C bond | -16.5 |
| C=CC(=O)OCS(C)(=O)=O + C ⇌ C=C + CC(=O)OCS(C)(=O)=O | exchange of groups with methane | 4.6 |
| C=CC(=O)OCS(C)(=O)=O + BrBr ⇌ CS(=O)(=O)COC(=O)C(Br)CBr | addition of bromine to the C=C bond | -24.7 |
| C=CC(=O)OCS(C)(=O)=O + O ⇌ CC(O)C(=O)OCS(C)(=O)=O | addition of water to the C=C bond | -11.2 |
| C=CC(=O)OCS(C)(=O)=O + ClCl ⇌ C=CC(=O)OCS(=O)(=O)CCl + Cl | chlorination of a saturated carbon | -22.9 |
| C=CC(=O)OCS(C)(=O)=O + Cl ⇌ CC(Cl)C(=O)OCS(C)(=O)=O | addition of hydrogen chloride to the C=C bond | -12.3 |
| C=CC(=O)OCS(C)(=O)=O + Br ⇌ CC(Br)C(=O)OCS(C)(=O)=O | addition of hydrogen bromide to the C=C bond | -15.3 |
| C=CC(=O)OCS(C)(=O)=O + [H][H] ⇌ CCC(=O)OCS(C)(=O)=O | hydrogenation of the C=C bond | -30.8 |
| C=CC(=O)OCSC + [H][H] ⇌ CCC(=O)OCSC | hydrogenation of the C=C bond | -31.2 |
| C=CC(=O)OCSC + OO ⇌ C=CC(=O)OCS(C)=O + O | oxidation of the sulfur atom with hydrogen peroxide | -49.6 |
| C=CC(=O)OCSC + O ⇌ CSCOC(=O)C(C)O | addition of water to the C=C bond | -12.5 |
| C=CC(=O)OCSC + BrBr ⇌ CSCOC(=O)C(Br)CBr | addition of bromine to the C=C bond | -25.1 |
| C=CC(=O)OCSC + ClCl ⇌ C=CC(=O)OC(Cl)SC + Cl | chlorination of a saturated carbon | -28.2 |
| C=CC(=O)OCSC + Cl ⇌ CSCOC(=O)C(C)Cl | addition of hydrogen chloride to the C=C bond | -13.9 |
| C=CC(=O)OCSC + Br ⇌ CSCOC(=O)CCBr | addition of hydrogen bromide to the C=C bond | -16.6 |
| C=CC(=O)OCSC + C ⇌ C=CC + CSCOC=O | exchange of groups with methane | 9.4 |
| C=CC(=O)OCc1ccc(C#N)cc1 + Cl ⇌ N#Cc1ccc(COC(=O)CCCl)cc1 | addition of hydrogen chloride to the C=C bond | -13.8 |
| C=CC(=O)OCc1ccc(C#N)cc1 + O ⇌ C=CC(=O)OCc1ccc(C(N)=O)cc1 | addition of water to the C≡N bond | -17.6 |
| C=CC(=O)OCc1ccc(C#N)cc1 + ClCl ⇌ C=CC(=O)OCc1ccc(C#N)c(Cl)c1 + Cl | chlorination of the aromatic ring | -27.2 |
| C=CC(=O)OCc1ccc(C#N)cc1 + Cl ⇌ CC(Cl)C(=O)OCc1ccc(C#N)cc1 | addition of hydrogen chloride to the C=C bond | -12.8 |
| C=CC(=O)OCc1ccc(C#N)cc1 + O[N+](=O)[O-] ⇌ C=CC(=O)OCc1ccc(C#N)cc1[N+](=O)[O-] + O | nitration of the aromatic ring with nitric acid | -25.5 |
| C=CC(=O)OCc1ccc(C#N)cc1 + C ⇌ C=CC(=O)OC + Cc1ccc(C#N)cc1 | exchange of groups with methane | 3.3 |
| C=CC(=O)OCc1ccc(C#N)cc1 + ClCl ⇌ C=CC(=O)OCc1ccc(C#N)cc1Cl + Cl | chlorination of the aromatic ring | -28.1 |
| C=CC(=O)OCc1ccc(C#N)cc1 + Br ⇌ CC(Br)C(=O)OCc1ccc(C#N)cc1 | addition of hydrogen bromide to the C=C bond | -15.2 |
| C=CC(=O)OCc1ccc(N)cc1 + C=CC=C ⇌ Nc1ccc(COC(=O)C2CC=CCC2)cc1 | Diels-Alder reaction with 1,3-butadiene | -39.7 |
| C=CC(=O)OCc1ccc(N)cc1 + Br ⇌ Nc1ccc(COC(=O)CCBr)cc1 | addition of hydrogen bromide to the C=C bond | -16.4 |
| C=CC(=O)OCc1ccc(N)cc1 + Cl ⇌ CC(Cl)C(=O)OCc1ccc(N)cc1 | addition of hydrogen chloride to the C=C bond | -13.0 |
| C=CC(=O)OCc1ccc(N)cc1 + Br ⇌ CC(Br)C(=O)OCc1ccc(N)cc1 | addition of hydrogen bromide to the C=C bond | -15.8 |
| C=CC(=O)OCc1ccc(N)cc1 + O[N+](=O)[O-] ⇌ C=CC(=O)OCc1ccc(N)c([N+](=O)[O-])c1 + O | nitration of the aromatic ring with nitric acid | -32.4 |
| C=CC(=O)OCc1ccc(N)cc1 + ClCl ⇌ C=CC(=O)OCc1ccc(N)cc1Cl + Cl | chlorination of the aromatic ring | -29.6 |
| C=CC(=O)OCc1ccc(N)cc1 + O ⇌ CC(O)C(=O)OCc1ccc(N)cc1 | addition of water to the C=C bond | -12.4 |
| C=CC(=O)OCc1ccc(N)cc1 + ClCl ⇌ C=CC(=O)OC(Cl)c1ccc(N)cc1 + Cl | chlorination of a saturated carbon | -29.3 |